Geometry of NC(=O)C/C=C\c1ccccc1, C10H11NO (calculated, gas phase, Å, at the energy minimum)

Rotational constants (GHz): 2.011, 0.510, 0.446

23
NC(=O)C/C=C\c1ccccc1
H 1.49 1.47 1.55
C 0.85 -1.89 0.88
H 2.69 -2.17 -1.92
C 1.45 -0.59 1.31
C -2.19 2.49 0.23
N 2.22 -1.75 -1.15
C -0.71 0.37 -0.78
C -2.63 1.83 -0.91
O 1.34 -3.75 -0.55
C 1.50 -2.57 -0.33
H -0.67 2.62 1.74
C 0.96 0.64 1.10
C -1.88 0.77 -1.41
C -1.02 2.10 0.86
H -3.54 2.14 -1.40
H -2.21 0.26 -2.31
C -0.27 1.01 0.38
H -2.75 3.33 0.63
H 2.42 -0.81 -0.88
H 0.91 -2.62 1.68
H -0.21 -1.78 0.63
H 2.37 -0.66 1.88
H -0.13 -0.44 -1.21